Conformers (computed, isolated molecules, atoms numbered as in the SMILES, hydrogens last, from a machine-learned potential, ±0.1 kcal/mol)

N#Cc1c(CCC(=O)c2nnno2)cc(CCl)c(Cl)c1F:

conformer: shape, relative energy (kcal/mol)
- 1: C3-C4-C5-C6 -77°; C4-C5-C6-C7 -71°; C5-C6-C7-O8 -10°; C6-C7-C9-N10 -2°; C14-C15-C16-Cl17 97°, 0.00
- 2: C3-C4-C5-C6 80°; C4-C5-C6-C7 60°; C5-C6-C7-O8 85°; C6-C7-C9-N10 -14°; C14-C15-C16-Cl17 -97°, 0.10
- 3: C3-C4-C5-C6 77°; C4-C5-C6-C7 178°; C5-C6-C7-O8 0°; C6-C7-C9-N10 1°; C14-C15-C16-Cl17 96°, 0.77
- 4: C3-C4-C5-C6 -77°; C4-C5-C6-C7 -56°; C5-C6-C7-O8 106°; C6-C7-C9-N10 -4°; C14-C15-C16-Cl17 97°, 1.07
- 5: C3-C4-C5-C6 -119°; C4-C5-C6-C7 64°; C5-C6-C7-O8 4°; C6-C7-C9-N10 1°; C14-C15-C16-Cl17 -94°, 1.74

COC(=O)COCC#N:

- 1: C1-O2-C3-O4 -1°; O2-C3-C5-O6 172°; C3-C5-O6-C7 71°; C5-O6-C7-C8 63°, 0.00
- 2: C1-O2-C3-O4 0°; O2-C3-C5-O6 -9°; C3-C5-O6-C7 79°; C5-O6-C7-C8 64°, 1.73
- 3: C1-O2-C3-O4 0°; O2-C3-C5-O6 -173°; C3-C5-O6-C7 -72°; C5-O6-C7-C8 -172°, 1.94
- 4: C1-O2-C3-O4 0°; O2-C3-C5-O6 12°; C3-C5-O6-C7 -180°; C5-O6-C7-C8 66°, 3.02
- 5: C1-O2-C3-O4 1°; O2-C3-C5-O6 170°; C3-C5-O6-C7 -93°; C5-O6-C7-C8 55°, 3.16

NC[C@@H]1CC[C@@H](C(N)=O)[C@@H]([N+](=O)[O-])C1:

- 1: H15-N1-C2-C3 -64°; N1-C2-C3-C4 -175°; C5-C6-C7-N8 -12°; C6-C7-N8-H25 24°; C6-C10-N11-O12 -2°; C2 on C3 equatorial; C7 on C6 equatorial; N11 on C10 axial, 0.00
- 2: H15-N1-C2-C3 -161°; N1-C2-C3-C4 64°; C5-C6-C7-N8 -12°; C6-C7-N8-H25 173°; C6-C10-N11-O12 -4°; C2 on C3 equatorial; C7 on C6 equatorial; N11 on C10 axial, 0.02
- 3: H15-N1-C2-C3 62°; N1-C2-C3-C4 -62°; C5-C6-C7-N8 -12°; C6-C7-N8-H25 24°; C6-C10-N11-O12 -1°; C2 on C3 equatorial; C7 on C6 equatorial; N11 on C10 axial, 0.15
- 4: H15-N1-C2-C3 -76°; N1-C2-C3-C4 -175°; C5-C6-C7-N8 -11°; C6-C7-N8-H25 172°; C6-C10-N11-O12 3°; C2 on C3 equatorial; C7 on C6 equatorial; N11 on C10 axial, 0.43
- 5: H15-N1-C2-C3 70°; N1-C2-C3-C4 -176°; C5-C6-C7-N8 42°; C6-C7-N8-H25 172°; C6-C10-N11-O12 39°; C2 on C3 equatorial; C7 on C6 equatorial; N11 on C10 axial; hydrogen bond N8-H···O12 2.24 Å, 0.98

NC[C@@H]1CC[C@H](C(N)=O)[C@@H]([N+](=O)[O-])C1:

- 1: H15-N1-C2-C3 -171°; N1-C2-C3-C4 -177°; C5-C6-C7-N8 143°; C6-C7-N8-H25 171°; C6-C10-N11-O12 44°; C2 on C3 axial; C7 on C6 equatorial; N11 on C10 equatorial, 0.00
- 2: H15-N1-C2-C3 -71°; N1-C2-C3-C4 -63°; C5-C6-C7-N8 104°; C6-C7-N8-H25 25°; C6-C10-N11-O12 -166°; C2 on C3 axial; C7 on C6 equatorial; N11 on C10 equatorial, 0.16
- 3: H15-N1-C2-C3 -178°; N1-C2-C3-C4 -178°; C5-C6-C7-N8 49°; C6-C7-N8-H25 11°; C6-C10-N11-O12 136°; C2 on C3 equatorial; C7 on C6 axial; N11 on C10 axial, 1.46
- 4: H15-N1-C2-C3 62°; N1-C2-C3-C4 -63°; C5-C6-C7-N8 49°; C6-C7-N8-H25 10°; C6-C10-N11-O12 -16°; C2 on C3 equatorial; C7 on C6 axial; N11 on C10 axial, 1.69
- 5: H15-N1-C2-C3 -79°; N1-C2-C3-C4 70°; C5-C6-C7-N8 147°; C6-C7-N8-H25 171°; C6-C10-N11-O12 43°; C2 on C3 axial; C7 on C6 equatorial; N11 on C10 equatorial; hydrogen bond N8-H···O12 2.28 Å, 1.77